Bonds broken and formed, calculated (gas phase, 298.15 K, bond dissociation enthalpies in kJ/mol, ±2 kJ/mol)

NCC(=O)C=O + F (hydrogen fluoride) → O=CF + NCC=O
Broken: C-C in NCC(=O)C=O 299.1, F-H in F (hydrogen fluoride) 570.3
Formed: C-F in O=CF 504.0, C-H in NCC=O 371.8
ΔH = 869.4 - 875.8 = -6.4 kJ/mol

CC(=O)NC1OC1S(C)(=O)=O + S (hydrogen sulfide) → CS(=O)(=O)C1OC1S + CC(N)=O (acetamide)
Broken: C-N in CC(=O)NC1OC1S(C)(=O)=O 444.0, S-H in S (hydrogen sulfide) 380.5
Formed: C-S in CS(=O)(=O)C1OC1S 336.2, N-H in CC(N)=O (acetamide) 466.9
ΔH = 824.5 - 803.1 = 21.4 kJ/mol

NCC(O)CN + OO (hydrogen peroxide) → NO (hydroxylamine) + NCC(O)CO
Broken: N-C in NCC(O)CN 365.5, O-O in OO (hydrogen peroxide) 209.5
Formed: N-O in NO (hydroxylamine) 265.9, C-O in NCC(O)CO 405.6
ΔH = 575.0 - 671.5 = -96.5 kJ/mol

CC(=O)C(C)(C)CC(=O)O + C (methane) → CCC(=O)O (propionic acid) + CC(=O)C(C)C
Broken: C-C in CC(=O)C(C)(C)CC(=O)O 313.2, C-H in C (methane) 438.0
Formed: C-C in CCC(=O)O (propionic acid) 362.8, C-H in CC(=O)C(C)C 367.9
ΔH = 751.2 - 730.7 = 20.5 kJ/mol

O=C(CC1CC1)ON=Cc1ccco1 + F (hydrogen fluoride) → Fc1ccco1 (2-fluorofuran) + C=NOC(=O)CC1CC1
Broken: C-C in O=C(CC1CC1)ON=Cc1ccco1 505.9, F-H in F (hydrogen fluoride) 570.3
Formed: C-F in Fc1ccco1 (2-fluorofuran) 546.6, C-H in C=NOC(=O)CC1CC1 437.4
ΔH = 1076.2 - 984.0 = 92.2 kJ/mol